Bonds broken and formed (calculated, gas phase, 298.15 K, bond dissociation enthalpies in kcal/mol, ±0.5 kcal/mol)

ClCC1OCOO1 + C → CCl + CC1OCOO1
Broken: Cl-C in ClCC1OCOO1 84.4, C-H in C 104.7
Formed: Cl-C in CCl 83.6, C-H in CC1OCOO1 103.9
ΔH = 189.1 - 187.5 = 1.6 kcal/mol